**Molecules in contact (calculated, isolated molecules, best geometry found, against the relaxed molecules far apart, machine-learned potential, ±0.4 kJ/mol)**

pair: binding energy (kJ/mol) | closest contact
CC(=N)C#N with CN: 33 | H···N 2.07 Å
N=C=NC[SiH3] with COC: 24 | H···O 1.91 Å